## Calculated electron affinities of radicals (gas phase, 298.15 K, from a machine-learned potential, ±3 kJ/mol)

radical: anion; electron affinity (kJ/mol)
C=Cc1cc([S])ccc1Cc1ccccc1: C=Cc1cc([S-])ccc1Cc1ccccc1; 236